Computed deprotonation enthalpies of Nc1nncs1 (isolated molecules, 298.15 K, ±1.8 kJ/mol)

{"ion_formed": "[NH-]c1nncs1", "atom": "N", "deprotonation_enthalpy_kj_per_mol": 1458.5}